Heats of reaction, computed (gas phase, 298.15 K, ±0.8 kcal/mol)

reaction	type	heat of reaction (kcal/mol)	Gibbs energy of reaction (kcal/mol)
CCCCc1cccc(C(N)=O)c1 + C (methane) → CCC (propane) + CCc1cccc(C(N)=O)c1	exchange of groups with methane	3.0	1.1
CCCCc1cccc(C(N)=O)c1 + ClCl (chlorine) → CCCCc1cc(C(N)=O)ccc1Cl + Cl (hydrogen chloride)	chlorination of the aromatic ring	-29.9	-29.4
CCCCc1cccc(C(N)=O)c1 + O[N+](=O)[O-] (nitric acid) → CCCCc1cccc(C(N)=O)c1[N+](=O)[O-] + O (water)	nitration of the aromatic ring with nitric acid	-24.9	-23.1
CCCCc1cccc(C(N)=O)c1 + ClCl (chlorine) → NC(=O)c1cccc(CCCCCl)c1 + Cl (hydrogen chloride)	chlorination of a saturated carbon	-29.1	-28.2
CCCCc1cccc(C2CC2)c1 + ClCl (chlorine) → CCCCc1cc(Cl)cc(C2CC2)c1 + Cl (hydrogen chloride)	chlorination of the aromatic ring	-30.0	-29.4
CCCCc1cccc(C2CC2)c1 + ClCl (chlorine) → CCCCc1cc(C2CC2)ccc1Cl + Cl (hydrogen chloride)	chlorination of the aromatic ring	-29.4	-29.0
CCCCc1cccc(C2CC2)c1 + ClCl (chlorine) → CC(Cl)CCc1cccc(C2CC2)c1 + Cl (hydrogen chloride)	chlorination of a saturated carbon	-33.5	-32.2
CCCCc1cccc(C2CC2)c1 + C (methane) → CC (ethane) + CCCc1cccc(C2CC2)c1	exchange of groups with methane	2.7	1.6
CCCCc1cccc(Cc2ccccc2)c1 + ClCl (chlorine) → CCCCc1cc(Cl)cc(Cc2ccccc2)c1 + Cl (hydrogen chloride)	chlorination of the aromatic ring	-29.8	-28.7
CCCCc1cccc(Cc2ccccc2)c1 + O[N+](=O)[O-] (nitric acid) → CCCCc1cc(Cc2ccccc2)cc([N+](=O)[O-])c1 + O (water)	nitration of the aromatic ring with nitric acid	-31.3	-29.3
CCCCc1cccc(Cc2ccccc2)c1 + ClCl (chlorine) → CCCC(Cl)c1cccc(Cc2ccccc2)c1 + Cl (hydrogen chloride)	chlorination of a saturated carbon	-30.5	-29.7
CCCCc1cccc(Cc2ccccc2)c1 + C (methane) → CC (ethane) + CCCc1cccc(Cc2ccccc2)c1	exchange of groups with methane	2.9	1.9
CCCCc1cccc(NC(C)=O)c1 + O (water) → CC(=O)O (acetic acid) + CCCCc1cccc(N)c1	hydrolysis of the C(=O)-N bond	1.6	0.0
CCCCc1cccc(NC(C)=O)c1 + ClCl (chlorine) → CCCCc1cccc(NC(C)=O)c1Cl + Cl (hydrogen chloride)	chlorination of the aromatic ring	-30.6	-29.9
CCCCc1cccc(NC(C)=O)c1 + O[N+](=O)[O-] (nitric acid) → CCCCc1ccc([N+](=O)[O-])c(NC(C)=O)c1 + O (water)	nitration of the aromatic ring with nitric acid	-31.5	-29.8
CCCCc1cccc(NC(C)=O)c1 + O[N+](=O)[O-] (nitric acid) → CCCCc1cccc(NC(C)=O)c1[N+](=O)[O-] + O (water)	nitration of the aromatic ring with nitric acid	-28.0	-25.9
CCCCc1cccc(O)c1 + C (methane) → CCCC (butane) + Cc1cccc(O)c1	exchange of groups with methane	2.9	0.5
CCCCc1cccc(O)c1 + O[N+](=O)[O-] (nitric acid) → CCCCc1ccc([N+](=O)[O-])c(O)c1 + O (water)	nitration of the aromatic ring with nitric acid	-34.7	-32.6
CCCCc1cccc(O)c1 + ClCl (chlorine) → CCCCc1cc(O)cc(Cl)c1 + Cl (hydrogen chloride)	chlorination of the aromatic ring	-29.6	-29.3
CCCCc1cccc(O)c1 + ClCl (chlorine) → CCCC(Cl)c1cccc(O)c1 + Cl (hydrogen chloride)	chlorination of a saturated carbon	-30.3	-29.7
CCCCc1cccc(OC(C)=O)c1 + O[N+](=O)[O-] (nitric acid) → CCCCc1cccc(OC(C)=O)c1[N+](=O)[O-] + O (water)	nitration of the aromatic ring with nitric acid	-25.7	-23.9
CCCCc1cccc(OC(C)=O)c1 + O[N+](=O)[O-] (nitric acid) → CCCCc1cc(OC(C)=O)cc([N+](=O)[O-])c1 + O (water)	nitration of the aromatic ring with nitric acid	-30.5	-28.7
CCCCc1cccc(OC(C)=O)c1 + C (methane) → CCC (propane) + CCc1cccc(OC(C)=O)c1	exchange of groups with methane	3.1	1.1
CCCCc1cccc(OC(C)=O)c1 + O (water) → CC(=O)O (acetic acid) + CCCCc1cccc(O)c1	hydrolysis of the C(=O)-O bond	-1.8	-3.1
CCCc1cccc(-c2ccccc2)c1 + ClCl (chlorine) → CCCc1cc(Cl)cc(-c2ccccc2)c1 + Cl (hydrogen chloride)	chlorination of the aromatic ring	-29.8	-29.6
CCCc1cccc(-c2ccccc2)c1 + ClCl (chlorine) → ClCCCc1cccc(-c2ccccc2)c1 + Cl (hydrogen chloride)	chlorination of a saturated carbon	-30.0	-28.9
CCCc1cccc(-c2ccccc2)c1 + O[N+](=O)[O-] (nitric acid) → CCCc1cccc(-c2ccc([N+](=O)[O-])cc2)c1 + O (water)	nitration of the aromatic ring with nitric acid	-31.0	-29.8
CCCc1cccc(-c2ccccc2)c1 + ClCl (chlorine) → CCC(Cl)c1cccc(-c2ccccc2)c1 + Cl (hydrogen chloride)	chlorination of a saturated carbon	-30.4	-29.6
CCCc1cccc(C(=O)OC)c1 + ClCl (chlorine) → CCCc1cccc(C(=O)OC)c1Cl + Cl (hydrogen chloride)	chlorination of the aromatic ring	-24.2	-23.5
CCCc1cccc(C(=O)OC)c1 + O[N+](=O)[O-] (nitric acid) → CCCc1ccc([N+](=O)[O-])c(C(=O)OC)c1 + O (water)	nitration of the aromatic ring with nitric acid	-24.2	-22.5
CCCc1cccc(C(=O)OC)c1 + ClCl (chlorine) → CCC(Cl)c1cccc(C(=O)OC)c1 + Cl (hydrogen chloride)	chlorination of a saturated carbon	-30.2	-29.1
CCCc1cccc(C(=O)OC)c1 + C (methane) → CCCc1cccc(C)c1 + COC=O (methyl formate)	exchange of groups with methane	10.2	7.1